**Conformers, calculated (gas phase, atoms numbered as in the SMILES, hydrogens last, machine-learned potential, ±0.1 kcal/mol)**

C=C(Cl)CO/C=C/NC(C)=O:

{"conformer": "1", "shape": "C1-C2-C4-O5 0°; C2-C4-O5-C6 -180°; C4-O5-C6-C7 0°; C6-C7-N8-C9 179°; C7-N8-C9-C10 -178°", "delta_e_kcal_per_mol": 0.00}
{"conformer": "2", "shape": "C1-C2-C4-O5 5°; C2-C4-O5-C6 82°; C4-O5-C6-C7 -7°; C6-C7-N8-C9 180°; C7-N8-C9-C10 178°", "delta_e_kcal_per_mol": 0.53}
{"conformer": "3", "shape": "C1-C2-C4-O5 -117°; C2-C4-O5-C6 -177°; C4-O5-C6-C7 -1°; C6-C7-N8-C9 179°; C7-N8-C9-C10 -178°", "delta_e_kcal_per_mol": 0.83}
{"conformer": "4", "shape": "C1-C2-C4-O5 0°; C2-C4-O5-C6 -80°; C4-O5-C6-C7 166°; C6-C7-N8-C9 0°; C7-N8-C9-C10 -177°", "delta_e_kcal_per_mol": 0.86}
{"conformer": "5", "shape": "C1-C2-C4-O5 5°; C2-C4-O5-C6 83°; C4-O5-C6-C7 -9°; C6-C7-N8-C9 1°; C7-N8-C9-C10 180°", "delta_e_kcal_per_mol": 1.16}

C=C(Cl)CO/C=C\NC(C)=O:

{"conformer": "1", "shape": "C1-C2-C4-O5 1°; C2-C4-O5-C6 79°; C4-O5-C6-C7 -165°; C6-C7-N8-C9 -180°; C7-N8-C9-C10 177°", "delta_e_kcal_per_mol": 0.00}
{"conformer": "2", "shape": "C1-C2-C4-O5 -122°; C2-C4-O5-C6 70°; C4-O5-C6-C7 -132°; C6-C7-N8-C9 179°; C7-N8-C9-C10 -179°", "delta_e_kcal_per_mol": 0.33}
{"conformer": "3", "shape": "C1-C2-C4-O5 121°; C2-C4-O5-C6 -70°; C4-O5-C6-C7 131°; C6-C7-N8-C9 -178°; C7-N8-C9-C10 175°", "delta_e_kcal_per_mol": 0.33}
{"conformer": "4", "shape": "C1-C2-C4-O5 3°; C2-C4-O5-C6 -170°; C4-O5-C6-C7 -152°; C6-C7-N8-C9 179°; C7-N8-C9-C10 -179°", "delta_e_kcal_per_mol": 1.03}
{"conformer": "5", "shape": "C1-C2-C4-O5 117°; C2-C4-O5-C6 175°; C4-O5-C6-C7 -158°; C6-C7-N8-C9 -180°; C7-N8-C9-C10 179°", "delta_e_kcal_per_mol": 1.52}

C=C(Cl)CO/C=C/S:

{"conformer": "1", "shape": "C1-C2-C4-O5 4°; C2-C4-O5-C6 82°; C4-O5-C6-C7 -6°; C6-C7-S8-H15 118°", "delta_e_kcal_per_mol": 0.00}
{"conformer": "2", "shape": "C1-C2-C4-O5 -117°; C2-C4-O5-C6 -178°; C4-O5-C6-C7 -2°; C6-C7-S8-H15 -113°", "delta_e_kcal_per_mol": 0.85}
{"conformer": "3", "shape": "C1-C2-C4-O5 0°; C2-C4-O5-C6 -180°; C4-O5-C6-C7 0°; C6-C7-S8-H15 -1°", "delta_e_kcal_per_mol": 1.71}
{"conformer": "4", "shape": "C1-C2-C4-O5 5°; C2-C4-O5-C6 83°; C4-O5-C6-C7 -8°; C6-C7-S8-H15 -4°", "delta_e_kcal_per_mol": 1.86}
{"conformer": "5", "shape": "C1-C2-C4-O5 1°; C2-C4-O5-C6 78°; C4-O5-C6-C7 -166°; C6-C7-S8-H15 -1°", "delta_e_kcal_per_mol": 2.48}

C=C(Cl)CO/C=C/c1ccc(C#N)cc1:

{"conformer": "1", "shape": "C1-C2-C4-O5 4°; C2-C4-O5-C6 83°; C4-O5-C6-C7 -8°; C6-C7-C8-C9 -23°", "delta_e_kcal_per_mol": 0.00}
{"conformer": "2", "shape": "C1-C2-C4-O5 0°; C2-C4-O5-C6 178°; C4-O5-C6-C7 1°; C6-C7-C8-C9 -160°", "delta_e_kcal_per_mol": 0.03}
{"conformer": "3", "shape": "C1-C2-C4-O5 4°; C2-C4-O5-C6 79°; C4-O5-C6-C7 -176°; C6-C7-C8-C9 -20°", "delta_e_kcal_per_mol": 0.65}
{"conformer": "4", "shape": "C1-C2-C4-O5 -118°; C2-C4-O5-C6 -175°; C4-O5-C6-C7 -3°; C6-C7-C8-C9 -21°", "delta_e_kcal_per_mol": 0.92}
{"conformer": "5", "shape": "C1-C2-C4-O5 136°; C2-C4-O5-C6 -69°; C4-O5-C6-C7 -4°; C6-C7-C8-C9 157°", "delta_e_kcal_per_mol": 1.26}

C=C(Cl)CO/C=C\c1ccc(C#N)cc1:

{"conformer": "1", "shape": "C1-C2-C4-O5 2°; C2-C4-O5-C6 80°; C4-O5-C6-C7 -167°; C6-C7-C8-C9 -3°", "delta_e_kcal_per_mol": 0.00}
{"conformer": "2", "shape": "C1-C2-C4-O5 4°; C2-C4-O5-C6 80°; C4-O5-C6-C7 -169°; C6-C7-C8-C9 -3°", "delta_e_kcal_per_mol": 0.01}
{"conformer": "3", "shape": "C1-C2-C4-O5 -122°; C2-C4-O5-C6 70°; C4-O5-C6-C7 -165°; C6-C7-C8-C9 -178°", "delta_e_kcal_per_mol": 1.04}
{"conformer": "4", "shape": "C1-C2-C4-O5 3°; C2-C4-O5-C6 -169°; C4-O5-C6-C7 -173°; C6-C7-C8-C9 -174°", "delta_e_kcal_per_mol": 1.21}

C=C(Cl)CO/C=C/c1ccccc1:

{"conformer": "1", "shape": "C1-C2-C4-O5 0°; C2-C4-O5-C6 178°; C4-O5-C6-C7 1°; C6-C7-C8-C9 -158°", "delta_e_kcal_per_mol": 0.00}
{"conformer": "2", "shape": "C1-C2-C4-O5 2°; C2-C4-O5-C6 83°; C4-O5-C6-C7 -8°; C6-C7-C8-C9 155°", "delta_e_kcal_per_mol": 0.04}
{"conformer": "3", "shape": "C1-C2-C4-O5 2°; C2-C4-O5-C6 79°; C4-O5-C6-C7 -175°; C6-C7-C8-C9 160°", "delta_e_kcal_per_mol": 0.73}
{"conformer": "4", "shape": "C1-C2-C4-O5 3°; C2-C4-O5-C6 78°; C4-O5-C6-C7 -172°; C6-C7-C8-C9 7°", "delta_e_kcal_per_mol": 0.76}
{"conformer": "5", "shape": "C1-C2-C4-O5 118°; C2-C4-O5-C6 176°; C4-O5-C6-C7 4°; C6-C7-C8-C9 -154°", "delta_e_kcal_per_mol": 1.04}